Computed enthalpies of homolysis (gas phase, 298.15 K, machine-learned potential, ±2 kJ/mol)

CN(C)c1ccc2c(F)c[nH]c2c1

| bond | radicals formed | enthalpy of homolysis (kJ/mol) |
| --- | --- | --- |
| C-N | methyl radical ([CH3]) + C[N]c1ccc2c(F)c[nH]c2c1 | 280.2 |
| C-N | C[N]C + Fc1c[nH]c2c[c]ccc12 | 392.2 |
| C-F | CN(C)c1ccc2[c]c[nH]c2c1 + fluorine atom ([F]) | 532.8 |
| C-H | [CH2]N(C)c1ccc2c(F)c[nH]c2c1 + hydrogen atom ([H]) | 375.1 |
| C-H | CN(C)c1[c]cc2c(F)c[nH]c2c1 + hydrogen atom ([H]) | 466.2 |
| C-H | CN(C)c1c[c]c2c(F)c[nH]c2c1 + hydrogen atom ([H]) | 475.3 |
| C-H | CN(C)c1ccc2c(F)[c][nH]c2c1 + hydrogen atom ([H]) | 487.6 |
| N-H | CN(C)c1ccc2c(c1)[N]C=C2F + hydrogen atom ([H]) | 349.0 |
| C-H | CN(C)c1[c]c2[nH]cc(F)c2cc1 + hydrogen atom ([H]) | 472.0 |

COCCN(C)N=O

| bond | radicals formed | enthalpy of homolysis (kJ/mol) |
| --- | --- | --- |
| C-O | methyl radical ([CH3]) + CN(CC[O])N=O | 351.5 |
| C-O | methoxy radical (C[O]) + [CH2]CN(C)N=O | 363.7 |
| C-C | [CH2]OC + [CH2]N(C)N=O | 321.3 |
| C-N | [CH2]COC + C[N]N=O | 295.7 |
| C-N | COCC[N]N=O + methyl radical ([CH3]) | 290.2 |
| N-N | C[N]CCOC + [N]=O | 198.9 |
| C-H | [CH2]OCCN(C)N=O + hydrogen atom ([H]) | 404.3 |
| C-H | CO[CH]CN(C)N=O + hydrogen atom ([H]) | 398.4 |
| C-H | COC[CH]N(C)N=O + hydrogen atom ([H]) | 378.7 |
| C-H | [CH2]N(CCOC)N=O + hydrogen atom ([H]) | 376.7 |

CSCC(=O)c1cccc(O)c1

| bond | radicals formed | enthalpy of homolysis (kJ/mol) |
| --- | --- | --- |
| C-S | methyl radical ([CH3]) + O=C(C[S])c1cccc(O)c1 | 314.9 |
| C-S | C[S] + [CH2]C(=O)c1cccc(O)c1 | 281.9 |
| C-C | [CH2]SC + O=[C]c1cccc(O)c1 | 321.3 |
| C-C | CSC[C]=O + Oc1c[c]ccc1 | 413.2 |
| C-O | CSCC(=O)c1c[c]ccc1 + hydroxyl radical ([OH]) | 468.1 |
| C-H | [CH2]SCC(=O)c1cccc(O)c1 + hydrogen atom ([H]) | 395.4 |
| C-H | CS[CH]C(=O)c1cccc(O)c1 + hydrogen atom ([H]) | 350.7 |
| C-H | CSCC(=O)c1[c]ccc(O)c1 + hydrogen atom ([H]) | 471.1 |
| C-H | CSCC(=O)c1c[c]cc(O)c1 + hydrogen atom ([H]) | 472.8 |
| C-H | CSCC(=O)c1cc[c]c(O)c1 + hydrogen atom ([H]) | 477.4 |
| O-H | CSCC(=O)c1cccc([O])c1 + hydrogen atom ([H]) | 371.9 |
| C-H | CSCC(=O)c1[c]c(O)ccc1 + hydrogen atom ([H]) | 471.6 |

O=C(O)CC=Cc1cccc(S)c1

| bond | radicals formed | enthalpy of homolysis (kJ/mol) |
| --- | --- | --- |
| C-O | O=[C]CC=Cc1cccc(S)c1 + hydroxyl radical ([OH]) | 456.8 |
| C-C | O=[C]O + [CH2]C=Cc1cccc(S)c1 | 306.7 |
| C-C | [CH2]C(=O)O + [CH]=Cc1cccc(S)c1 | 405.2 |
| C-C | [CH]=CCC(=O)O + Sc1c[c]ccc1 | 488.8 |
| C-S | O=C(O)CC=Cc1c[c]ccc1 + sulfanyl radical ([SH]) | 367.1 |
| O-H | [O]C(=O)CC=Cc1cccc(S)c1 + hydrogen atom ([H]) | 459.3 |
| C-H | O=C(O)[CH]C=Cc1cccc(S)c1 + hydrogen atom ([H]) | 322.5 |
| C-H | O=C(O)C[C]=Cc1cccc(S)c1 + hydrogen atom ([H]) | 460.4 |
| C-H | O=C(O)CC=[C]c1cccc(S)c1 + hydrogen atom ([H]) | 437.7 |
| C-H | O=C(O)CC=Cc1[c]ccc(S)c1 + hydrogen atom ([H]) | 473.1 |
| C-H | O=C(O)CC=Cc1c[c]cc(S)c1 + hydrogen atom ([H]) | 471.2 |
| C-H | O=C(O)CC=Cc1cc[c]c(S)c1 + hydrogen atom ([H]) | 473.9 |
| S-H | O=C(O)CC=Cc1cccc([S])c1 + hydrogen atom ([H]) | 336.5 |
| C-H | O=C(O)CC=Cc1[c]c(S)ccc1 + hydrogen atom ([H]) | 469.3 |